**Geometry (calculated, isolated molecules, Å, at the energy minimum)**

35
C12H18FN3O
H 0.603 1.865 -1.552
H 3.581 -2.436 2.452
H 2.835 -1.253 4.506
C 1.934 0.151 0.985
N 0.520 -1.304 -2.235
C 2.682 -1.028 1.123
H -0.703 0.240 0.651
H -3.398 1.058 0.940
H -1.492 -2.022 -2.112
C 1.844 0.301 3.401
H 0.930 1.716 2.083
C -0.787 0.846 -0.262
C -0.772 -1.406 -1.559
H 1.692 -0.107 -0.992
H -1.598 1.666 -2.467
H 1.510 0.829 4.284
C 0.554 1.514 -0.523
C 1.514 0.808 2.147
C -2.816 -0.149 -0.783
H -0.627 -1.872 -0.582
H 0.392 -0.756 -3.077
C -3.042 1.194 -0.083
H -3.760 1.797 -0.636
F -3.759 -0.374 -1.776
H 3.016 -1.542 0.230
H 0.624 2.390 0.120
H 0.844 -2.222 -2.509
O -1.780 1.856 -0.072
H -2.130 0.333 -3.224
C 2.586 -0.865 3.530
C -1.397 -0.030 -1.364
C 3.002 -1.526 2.376
H -2.888 -0.991 -0.094
N 1.676 0.630 -0.295
N -1.388 0.689 -2.633

Structure: NC[C@]1(N)[C@@H](CNc2ccccc2)OC[C@H]1F